**Bond lengths and angles, computed (isolated molecules, atoms numbered as in the SMILES, hydrogens last)**

C[C@@](CF)(CNO)[C@H]1CCC[C@@]1(NO)C(=O)CC(=O)N1CCCC1

bond: length (Å)
- C1-C2: 1.535
- C2-C3: 1.525
- C3-F4: 1.396
- C2-C5: 1.534
- C5-N6: 1.461
- N6-O7: 1.451
- C2-C8: 1.552
- C8-C9: 1.545
- C9-C10: 1.540
- C10-C11: 1.526
- C11-C12: 1.550
- C12-N13: 1.471
- N13-O14: 1.442
- C12-C15: 1.533
- C15=O16: 1.215
- C15-C17: 1.519
- C17-C18: 1.513
- C18=O19: 1.230
- C18-N20: 1.344
- N20-C21: 1.463
- C21-C22: 1.525
- C22-C23: 1.528
- C23-C24: 1.524
- C12-C8: 1.567
- C24-N20: 1.464

angle: value (degrees)
- C1-C2-C3: 108.5
- C1-C2-C5: 109.4
- C1-C2-C8: 107.5
- C3-C2-C5: 106.1
- C3-C2-C8: 112.9
- C5-C2-C8: 112.4
- C2-C3-F4: 109.3
- C2-C5-N6: 111.9
- C5-N6-O7: 105.4
- C2-C8-C9: 114.4
- C2-C8-C12: 123.5
- C9-C8-C12: 105.6
- C8-C9-C10: 106.2
- C9-C10-C11: 105.8

C[C@@H](CF)[C@@]1(C=O)C[C@@H](C(=O)Oc2cnon2)C[C@@H]1NN

bond: length (Å)
- C1-C2: 1.525
- C2-C3: 1.517
- C3-F4: 1.392
- C2-C5: 1.539
- C5-C6: 1.525
- C6=O7: 1.208
- C5-C8: 1.535
- C8-C9: 1.557
- C9-C10: 1.497
- C10=O11: 1.195
- C10-O12: 1.386
- O12-C13: 1.353
- C13:C14: 1.422
- C14:N15: 1.301
- N15:O16: 1.368
- O16:N17: 1.366
- C9-C18: 1.544
- C18-C19: 1.530
- C19-N20: 1.450
- N20-N21: 1.426
- C19-C5: 1.548
- N17:C13: 1.300

angle: value (degrees)
- C1-C2-C3: 110.4
- C1-C2-C5: 114.7
- C3-C2-C5: 112.0
- C2-C3-F4: 110.6
- C2-C5-C6: 107.8
- C2-C5-C8: 116.3
- C2-C5-C19: 112.7
- C6-C5-C8: 108.9
- C6-C5-C19: 109.9
- C8-C5-C19: 101.1
- C5-C6-O7: 123.7
- C5-C8-C9: 105.9
- C8-C9-C10: 110.7
- C8-C9-C18: 105.7